**Tautomers, calculated (gas phase, 298.15 K, ±0.5 kcal/mol)**

tautomer A,tautomer B,ΔH (A to B) (kcal/mol),ΔG (A to B) (kcal/mol)
C=C(O)Oc1cccc(OCC#N)c1,CC(=O)Oc1cccc(OCC#N)c1,-25.1,-25.6
CN=c1nc(C(=O)OC)cc[nH]1,CNc1nccc(C(=O)OC)n1,-18.5,-18.4
CN=c1nccc(C(=O)OC)[nH]1,CNc1nccc(C(=O)OC)n1,-16.2,-16.1